**Bond dissociation enthalpies (calculated, gas phase, 298.15 K, ±0.5 kcal/mol)**

CSCC=CCBr

| bond | radicals formed | bond dissociation enthalpy (kcal/mol) |
| --- | --- | --- |
| C-S | methyl radical ([CH3]) + [S]CC=CCBr | 75.4 |
| C-S | C[S] + [CH2]C=CCBr | 58.9 |
| C-C | [CH2]SC + [CH]=CCBr | 95.6 |
| C-C | [CH]=CCSC + [CH2]Br | 101.9 |
| C-Br | [CH2]C=CCSC + bromine atom ([Br]) | 56.6 |
| C-H | [CH2]SCC=CCBr + hydrogen atom ([H]) | 94.4 |
| C-H | CS[CH]C=CCBr + hydrogen atom ([H]) | 81.9 |
| C-H | CSC[C]=CCBr + hydrogen atom ([H]) | 108.9 |
| C-H | CSCC=[C]CBr + hydrogen atom ([H]) | 109.7 |
| C-H | CSCC=C[CH]Br + hydrogen atom ([H]) | 87.2 |

CSCC=CCC(=O)O

| bond | radicals formed | bond dissociation enthalpy (kcal/mol) |
| --- | --- | --- |
| C-S | methyl radical ([CH3]) + O=C(O)CC=CC[S] | 75.4 |
| C-S | C[S] + [CH2]C=CCC(=O)O | 60.2 |
| C-C | [CH2]SC + [CH]=CCC(=O)O | 95.2 |
| C-C | [CH]=CCSC + [CH2]C(=O)O | 97.8 |
| C-C | [CH2]C=CCSC + O=[C]O | 78.1 |
| C-O | CSCC=CC[C]=O + hydroxyl radical ([OH]) | 109.3 |
| C-H | [CH2]SCC=CCC(=O)O + hydrogen atom ([H]) | 94.3 |
| C-H | CS[CH]C=CCC(=O)O + hydrogen atom ([H]) | 83.2 |
| C-H | CSC[C]=CCC(=O)O + hydrogen atom ([H]) | 109.5 |
| C-H | CSCC=[C]CC(=O)O + hydrogen atom ([H]) | 110.2 |
| C-H | CSCC=C[CH]C(=O)O + hydrogen atom ([H]) | 81.3 |
| O-H | CSCC=CCC([O])=O + hydrogen atom ([H]) | 109.5 |

CSCC=CCC(C)(C)C

| bond | radicals formed | bond dissociation enthalpy (kcal/mol) |
| --- | --- | --- |
| C-S | methyl radical ([CH3]) + CC(C)(C)CC=CC[S] | 74.7 |
| C-S | C[S] + [CH2]C=CCC(C)(C)C | 59.5 |
| C-C | [CH2]SC + [CH]=CCC(C)(C)C | 94.7 |
| C-C | [CH]=CCSC + [CH2]C(C)(C)C | 102.0 |
| C-C | [CH2]C=CCSC + tert-butyl radical (C[C](C)C) | 72.2 |
| C-C | CSCC=CC[C](C)C + methyl radical ([CH3]) | 87.4 |
| C-H | [CH2]SCC=CCC(C)(C)C + hydrogen atom ([H]) | 93.7 |
| C-H | CS[CH]C=CCC(C)(C)C + hydrogen atom ([H]) | 82.7 |
| C-H | CSC[C]=CCC(C)(C)C + hydrogen atom ([H]) | 109.6 |
| C-H | CSCC=[C]CC(C)(C)C + hydrogen atom ([H]) | 107.8 |
| C-H | CSCC=C[CH]C(C)(C)C + hydrogen atom ([H]) | 86.1 |
| C-H | [CH2]C(C)(C)CC=CCSC + hydrogen atom ([H]) | 102.2 |

CSCC=CCC(C)=O

| bond | radicals formed | bond dissociation enthalpy (kcal/mol) |
| --- | --- | --- |
| C-S | methyl radical ([CH3]) + CC(=O)CC=CC[S] | 75.6 |
| C-S | C[S] + [CH2]C=CCC(C)=O | 60.2 |
| C-C | [CH2]SC + [CH]=CCC(C)=O | 95.1 |
| C-C | [CH]=CCSC + [CH2]C(C)=O | 96.0 |
| C-C | [CH2]C=CCSC + acetyl radical (C[C]=O) | 69.0 |
| C-C | CSCC=CC[C]=O + methyl radical ([CH3]) | 84.7 |
| C-H | [CH2]SCC=CCC(C)=O + hydrogen atom ([H]) | 94.2 |
| C-H | CS[CH]C=CCC(C)=O + hydrogen atom ([H]) | 83.2 |
| C-H | CSC[C]=CCC(C)=O + hydrogen atom ([H]) | 108.6 |
| C-H | CSCC=[C]CC(C)=O + hydrogen atom ([H]) | 109.7 |
| C-H | CSCC=C[CH]C(C)=O + hydrogen atom ([H]) | 80.4 |
| C-H | [CH2]C(=O)CC=CCSC + hydrogen atom ([H]) | 96.4 |

CSCC=CCC(F)(F)F

| bond | radicals formed | bond dissociation enthalpy (kcal/mol) |
| --- | --- | --- |
| C-S | methyl radical ([CH3]) + FC(F)(F)CC=CC[S] | 75.3 |
| C-S | C[S] + [CH2]C=CCC(F)(F)F | 59.9 |
| C-C | [CH2]SC + [CH]=CCC(F)(F)F | 95.4 |
| C-C | [CH]=CCSC + [CH2]C(F)(F)F | 104.7 |
| C-C | [CH2]C=CCSC + F[C](F)F | 86.5 |
| C-F | CSCC=CC[C](F)F + fluorine atom ([F]) | 128.2 |
| C-H | [CH2]SCC=CCC(F)(F)F + hydrogen atom ([H]) | 94.4 |
| C-H | CS[CH]C=CCC(F)(F)F + hydrogen atom ([H]) | 82.5 |
| C-H | CSC[C]=CCC(F)(F)F + hydrogen atom ([H]) | 110.1 |
| C-H | CSCC=[C]CC(F)(F)F + hydrogen atom ([H]) | 110.4 |
| C-H | CSCC=C[CH]C(F)(F)F + hydrogen atom ([H]) | 89.5 |

CSCC=CCC1CC1

| bond | radicals formed | bond dissociation enthalpy (kcal/mol) |
| --- | --- | --- |
| C-S | methyl radical ([CH3]) + [S]CC=CCC1CC1 | 74.9 |
| C-S | C[S] + [CH2]C=CCC1CC1 | 59.7 |
| C-C | [CH2]SC + [CH]=CCC1CC1 | 94.7 |
| C-C | [CH]=CCSC + [CH2]C1CC1 | 98.7 |
| C-C | [CH2]C=CCSC + [CH]1CC1 | 83.9 |
| C-H | [CH2]SCC=CCC1CC1 + hydrogen atom ([H]) | 93.9 |
| C-H | CS[CH]C=CCC1CC1 + hydrogen atom ([H]) | 83.4 |
| C-H | CSC[C]=CCC1CC1 + hydrogen atom ([H]) | 109.8 |
| C-H | CSCC=[C]CC1CC1 + hydrogen atom ([H]) | 108.7 |
| C-H | CSCC=C[CH]C1CC1 + hydrogen atom ([H]) | 83.4 |
| C-H | CSCC=CC[C]1CC1 + hydrogen atom ([H]) | 106.5 |
| C-H | CSCC=CCC1[CH]C1 + hydrogen atom ([H]) | 108.8 |

CSCC=CCC=O

| bond | radicals formed | bond dissociation enthalpy (kcal/mol) |
| --- | --- | --- |
| C-S | methyl radical ([CH3]) + O=CCC=CC[S] | 75.4 |
| C-S | C[S] + [CH2]C=CCC=O | 60.1 |
| C-C | [CH2]SC + [CH]=CCC=O | 95.2 |
| C-C | [CH]=CCSC + [CH2]C=O | 94.6 |
| C-C | [CH2]C=CCSC + formyl radical ([CH]=O) | 68.9 |
| C-H | [CH2]SCC=CCC=O + hydrogen atom ([H]) | 94.9 |
| C-H | CS[CH]C=CCC=O + hydrogen atom ([H]) | 83.2 |
| C-H | CSC[C]=CCC=O + hydrogen atom ([H]) | 109.8 |
| C-H | CSCC=[C]CC=O + hydrogen atom ([H]) | 109.9 |
| C-H | CSCC=C[CH]C=O + hydrogen atom ([H]) | 81.5 |
| C-H | CSCC=CC[C]=O + hydrogen atom ([H]) | 89.3 |

CSCC=CCCN

| bond | radicals formed | bond dissociation enthalpy (kcal/mol) |
| --- | --- | --- |
| C-S | methyl radical ([CH3]) + NCCC=CC[S] | 74.4 |
| C-S | C[S] + [CH2]C=CCCN | 59.3 |
| C-C | [CH2]SC + [CH]=CCCN | 94.2 |
| C-C | [CH]=CCSC + [CH2]CN | 101.8 |
| C-C | [CH2]C=CCSC + [CH2]N | 67.7 |
| C-N | [CH2]CC=CCSC + amino radical ([NH2]) | 86.0 |
| C-H | [CH2]SCC=CCCN + hydrogen atom ([H]) | 93.2 |
| C-H | CS[CH]C=CCCN + hydrogen atom ([H]) | 83.3 |
| C-H | CSC[C]=CCCN + hydrogen atom ([H]) | 109.3 |
| C-H | CSCC=[C]CCN + hydrogen atom ([H]) | 108.2 |
| C-H | CSCC=C[CH]CN + hydrogen atom ([H]) | 86.0 |
| C-H | CSCC=CC[CH]N + hydrogen atom ([H]) | 92.5 |
| N-H | CSCC=CCC[NH] + hydrogen atom ([H]) | 99.7 |